Enthalpies of isomers (computed, isolated molecules, 298.15 K)

C11H14O3 (±0.6 kcal/mol):

isomer: relative enthalpy (kcal/mol)
- CC(C)c1cccc(C(=O)OCO)c1: 0.0
- COC(=O)c1cccc(CCCO)c1: 9.0
- COC(=O)CCc1cccc(CO)c1: 10.7
- COC(=O)CCc1cccc(OC)c1: 16.4

C14H16O3 (±0.3 kcal/mol):

- C=C(CO/C=C\Cc1ccccc1)CC(=O)O: 0.0
- C=C(CO/C=C/Cc1ccccc1)CC(=O)O: 0.1